Computed effects of one substituent (isolated molecules, 298.15 K, from a machine-learned potential, ±0.02 eV):

Bond dissociation enthalpy

substituent: molecule; product; bond dissociation enthalpy (eV)
ethyl: CCc1ncccc1C(C)(C)C; CCc1n[c]ccc1C(C)(C)C + [H]; 4.633
dimethylamino: CN(C)c1ncccc1C(C)(C)C; CN(C)c1n[c]ccc1C(C)(C)C + [H]; 4.639
acetyl: CC(=O)c1ncccc1C(C)(C)C; CC(=O)c1n[c]ccc1C(C)(C)C + [H]; 4.679
carbamoyl: CC(C)(C)c1cccnc1C(N)=O; CC(C)(C)c1cc[c]nc1C(N)=O + [H]; 4.680
mercapto: CC(C)(C)c1cccnc1S; CC(C)(C)c1cc[c]nc1S + [H]; 4.681

methyl: Cc1ccc(ON=O)cc1; Cc1[c]cc(ON=O)cc1 + [H]; 4.889
hydroxymethyl: O=NOc1ccc(CO)cc1; O=NOc1c[c]c(CO)cc1 + [H]; 4.896
hydroxy: O=NOc1ccc(O)cc1; O=NOc1c[c]c(O)cc1 + [H]; 4.922
acetoxy: CC(=O)Oc1ccc(ON=O)cc1; CC(=O)Oc1[c]cc(ON=O)cc1 + [H]; 4.938
chloro: O=NOc1ccc(Cl)cc1; O=NOc1c[c]c(Cl)cc1 + [H]; 4.972

Cleavage of the disulfide with hydrogen with [H][H]

substituent: molecule; product; reaction enthalpy (eV)
bromo: BrCSSCBr; SCBr + SCBr; -0.173
cyanomethyl: N#CCCSSCBr; N#CCCS + SCBr; -0.169
H: CSSCBr; CS + SCBr; -0.159
propynyl: CC#CCSSCBr; CC#CCS + SCBr; -0.137
methylthio: CSCSSCBr; CSCS + SCBr; -0.128